Geometry (calculated, gas phase, Å, at the energy minimum)

**COC/C=C\C(=O)CCN, C7H13NO2**

23
COC/C=C\C(=O)CCN
C 4.29 -0.27 0.15
O 3.28 -1.05 -0.44
C 2.01 -0.47 -0.24
C 1.00 -1.36 -0.89
C -0.33 -1.18 -0.92
C -1.01 -0.03 -0.30
O -0.39 0.84 0.29
C -2.51 0.01 -0.43
C -3.15 1.19 0.27
N -2.99 1.06 1.72
H 4.32 0.73 -0.29
H 4.14 -0.18 1.23
H 5.24 -0.77 -0.04
H 1.79 -0.36 0.83
H 1.96 0.54 -0.66
H 1.43 -2.23 -1.37
H -0.95 -1.91 -1.43
H -2.91 -0.92 -0.03
H -2.74 0.02 -1.50
H -4.21 1.20 0.05
H -2.71 2.12 -0.13
H -2.02 1.24 1.96
H -3.55 1.75 2.19

Rotational constants (GHz): 3.415, 0.503, 0.454

**COC/C=C/C(=O)CS(C)(=O)=O, C7H12O4S**

24
COC/C=C/C(=O)CS(C)(=O)=O
C -1.92 4.02 -0.10
O -1.11 2.90 0.20
C -0.93 2.08 -0.91
C -0.07 0.91 -0.58
C 0.42 0.67 0.64
C 1.20 -0.53 0.98
O 1.43 -0.82 2.14
C 1.74 -1.43 -0.11
S 0.65 -2.78 -0.51
C 0.47 -3.66 1.00
O -0.63 -2.23 -0.87
O 1.35 -3.62 -1.45
H -2.01 4.60 0.81
H -1.47 4.63 -0.88
H -2.91 3.70 -0.43
H -1.90 1.71 -1.28
H -0.47 2.64 -1.74
H 0.11 0.23 -1.40
H 0.19 1.32 1.47
H 2.68 -1.87 0.23
H 1.90 -0.93 -1.07
H -0.19 -4.50 0.77
H 0.03 -3.01 1.75
H 1.45 -4.02 1.32

Rotational constants (GHz): 1.715, 0.367, 0.331

**COC/C=C\C(=O)CS(C)(=O)=O, C7H12O4S**

24
COC/C=C\C(=O)CS(C)(=O)=O
C 1.65 -3.13 -2.78
O 2.14 -2.00 -2.10
C 1.10 -1.30 -1.45
C 1.71 -0.13 -0.76
C 1.06 0.85 -0.12
C -0.40 0.90 -0.02
O -1.13 -0.01 -0.38
C -1.02 2.15 0.59
S -1.14 2.02 2.36
C -2.31 0.72 2.60
O -1.71 3.24 2.84
O 0.13 1.57 2.85
H 2.50 -3.61 -3.26
H 0.93 -2.84 -3.55
H 1.17 -3.82 -2.09
H 0.34 -0.98 -2.17
H 0.60 -1.95 -0.73
H 2.80 -0.10 -0.81
H 1.62 1.65 0.35
H -2.02 2.31 0.19
H -0.40 3.03 0.44
H -2.35 0.56 3.68
H -3.28 1.04 2.23
H -1.97 -0.18 2.09

Rotational constants (GHz): 2.385, 0.313, 0.303

**COC/C=C\C(=O)CSC, C7H12O2S**

22
COC/C=C\C(=O)CSC
C -1.64 -3.69 0.70
O -1.29 -2.54 1.45
C -0.55 -1.63 0.67
C -0.22 -0.47 1.54
C 0.50 0.61 1.19
C 1.11 0.78 -0.14
O 0.93 -0.02 -1.05
C 1.94 2.02 -0.36
S 0.84 3.46 -0.48
C -0.05 3.02 -1.98
H -2.26 -3.42 -0.16
H -0.75 -4.21 0.35
H -2.21 -4.34 1.36
H 0.36 -2.10 0.27
H -1.13 -1.31 -0.21
H -0.62 -0.53 2.54
H 0.67 1.39 1.92
H 2.59 2.21 0.48
H 2.52 1.91 -1.27
H -0.77 3.82 -2.15
H -0.58 2.08 -1.86
H 0.63 2.96 -2.82

Rotational constants (GHz): 2.827, 0.428, 0.415